Computed bond strengths (isolated molecules, 298.15 K, some bonds left out, machine-learned potential, ±0.5 kcal/mol):

OCC1CCCC(Cc2ccccc2)N1

bond	radicals formed	bond dissociation enthalpy (kcal/mol)
C-O	hydroxyl radical, [OH] + [CH2]C1CCCC(Cc2ccccc2)N1	96.2
C-C	[CH2]O + [CH]1CCCC(Cc2ccccc2)N1	82.1
C-C	OCC1CCC[CH]N1 + benzyl radical, [CH2]c1ccccc1	73.4
C-C	[CH2]C1CCCC(CO)N1 + phenyl radical, [c]1ccccc1	104.8
O-H	[O]CC1CCCC(Cc2ccccc2)N1 + hydrogen atom, [H]	107.7
C-H	O[CH]C1CCCC(Cc2ccccc2)N1 + hydrogen atom, [H]	94.2
C-H	OC[C]1CCCC(Cc2ccccc2)N1 + hydrogen atom, [H]	92.2
C-H	OCC1[CH]CCC(Cc2ccccc2)N1 + hydrogen atom, [H]	100.4
C-H	OCC1C[CH]CC(Cc2ccccc2)N1 + hydrogen atom, [H]	99.1
C-H	OCC1CC[CH]C(Cc2ccccc2)N1 + hydrogen atom, [H]	100.8
C-H	OCC1CCC[C](Cc2ccccc2)N1 + hydrogen atom, [H]	91.8
C-H	OCC1CCCC([CH]c2ccccc2)N1 + hydrogen atom, [H]	90.5
C-H	OCC1CCCC(Cc2[c]cccc2)N1 + hydrogen atom, [H]	112.8
C-H	OCC1CCCC(Cc2c[c]ccc2)N1 + hydrogen atom, [H]	112.6
C-H	OCC1CCCC(Cc2cc[c]cc2)N1 + hydrogen atom, [H]	113.0
N-H	OCC1CCCC(Cc2ccccc2)[N]1 + hydrogen atom, [H]	95.9

OCC1CCCC(S)N1

bond	radicals formed	bond dissociation enthalpy (kcal/mol)
C-O	hydroxyl radical, [OH] + [CH2]C1CCCC(S)N1	95.2
C-C	[CH2]O + SC1CCC[CH]N1	81.3
C-S	OCC1CCC[CH]N1 + sulfanyl radical, [SH]	69.0
O-H	[O]CC1CCCC(S)N1 + hydrogen atom, [H]	105.0
C-H	O[CH]C1CCCC(S)N1 + hydrogen atom, [H]	95.2
C-H	OC[C]1CCCC(S)N1 + hydrogen atom, [H]	91.6
C-H	OCC1[CH]CCC(S)N1 + hydrogen atom, [H]	100.4
C-H	OCC1C[CH]CC(S)N1 + hydrogen atom, [H]	98.9
C-H	OCC1CC[CH]C(S)N1 + hydrogen atom, [H]	100.2
C-H	OCC1CCC[C](S)N1 + hydrogen atom, [H]	88.5
S-H	OCC1CCCC([S])N1 + hydrogen atom, [H]	87.2
N-H	OCC1CCCC(S)[N]1 + hydrogen atom, [H]	96.6

SC1CCCC(Br)N1

bond	radicals formed	bond dissociation enthalpy (kcal/mol)
C-S	sulfanyl radical, [SH] + BrC1CCC[CH]N1	70.1
C-Br	SC1CCC[CH]N1 + bromine atom, [Br]	70.0
S-H	[S]C1CCCC(Br)N1 + hydrogen atom, [H]	88.3
C-H	S[C]1CCCC(Br)N1 + hydrogen atom, [H]	90.4
C-H	SC1[CH]CCC(Br)N1 + hydrogen atom, [H]	100.6
C-H	SC1C[CH]CC(Br)N1 + hydrogen atom, [H]	99.8
C-H	SC1CCC[C](Br)N1 + hydrogen atom, [H]	96.8
N-H	SC1CCCC(Br)[N]1 + hydrogen atom, [H]	102.0